**Isomers (computed, gas phase, 298.15 K)**

C9H13F3O2 (±1 kJ/mol):

| isomer | ΔH relative to the lowest isomer listed (kJ/mol) |
| --- | --- |
| FC(F)(F)O[C@H]1CCC[C@@H]2CCO[C@H]21 | 9.3 |
| FC(F)(F)O[C@H]1CCC[C@H]2CCO[C@@H]21 | 8.3 |
| FC(F)(F)O[C@H]1CCC[C@@H]2CCO[C@@H]21 | 0.0 |
| FC(F)(F)O[C@H]1CCC[C@H]2CCO[C@H]21 | 5.4 |

C6H9F3O2 (±0.9 kJ/mol):

| isomer | ΔH relative to the lowest isomer listed (kJ/mol) |
| --- | --- |
| OCC[C@H](O)/C=C/C(F)(F)F | 0.0 |
| OCC[C@H](O)/C=C\C(F)(F)F | 14.1 |

C18H34N2O3Si (±1.4 kJ/mol):

| isomer | ΔH relative to the lowest isomer listed (kJ/mol) |
| --- | --- |
| C[C@H](NO)O[C@H]1CC[C@](C)([Si](C)(C)C)C[C@@H]1CCCc1ncco1 | 3.9 |
| C[C@H](NO)O[C@H]1CC[C@](C)([Si](C)(C)C)C[C@H]1CCCc1ncco1 | 6.5 |
| C[C@H](NO)O[C@H]1CC[C@@](C)([Si](C)(C)C)C[C@H]1CCCc1ncco1 | 0.0 |
| C[C@H](NO)O[C@H]1CC[C@@](C)([Si](C)(C)C)C[C@@H]1CCCc1ncco1 | 3.7 |

C11H18BrN3O2 (±3 kJ/mol):

| isomer | ΔH relative to the lowest isomer listed (kJ/mol) |
| --- | --- |
| NC[C@H]1C[C@]23[C@H](CC[C@H]2[C@H](Br)[C@H]3[N+](=O)[O-])CN1 | 129.2 |
| CO[C@H](CN)[C@H]1c2nnoc2CC[C@H](C)[C@@H]1Br | 0.0 |